**Geometry (calculated, isolated molecules, Å, at the energy minimum)**

C#CCCO/C=C\c1ccc(OC)cc1, C13H14O2:

29
C#CCCO/C=C\c1ccc(OC)cc1
C -2.4595 -2.1098 0.7505
C 2.6637 -0.0485 -0.8349
H -3.2046 -0.7503 -0.7304
H 3.1853 -0.8221 -1.3836
C -4.4859 -2.4134 -0.6090
C 3.2060 1.2205 -0.7801
C 1.3458 1.9442 0.5665
C -5.5799 -2.9181 -0.5849
H -6.5464 -3.3574 -0.5802
O -1.1650 -1.5313 0.7812
C 1.4508 -0.3617 -0.2007
C 0.8093 0.6597 0.5036
C 2.4940 4.4871 0.6182
H 2.4017 4.2541 1.6805
O 3.1507 3.4479 -0.0788
C -3.1491 -1.8285 -0.5808
H 0.8192 2.7038 1.1233
C 2.5454 2.2296 -0.0778
H -0.4658 -3.2804 -0.0777
C 0.9412 -1.7255 -0.3193
H 3.1133 5.3691 0.4943
H 4.1383 1.4546 -1.2736
C -0.2250 -2.2367 0.0944
H -0.1182 0.4542 1.0136
H 1.5027 4.6767 0.2028
H -2.5470 -2.2377 -1.3934
H 1.5912 -2.4338 -0.8165
H -2.3959 -3.1869 0.9245
H -3.0161 -1.6594 1.5683

Rotational constants (GHz): 1.433, 0.210, 0.192

C#CCO/C=C\Br, C5H5BrO:

12
C#CCO/C=C\Br
H -2.9237 -0.3953 2.2731
Br 1.7443 1.8009 -2.6653
H -0.6269 -2.0873 -0.8519
C 1.4597 1.7217 -0.8149
C -1.3028 -0.9818 0.8017
C -0.2499 -1.3541 -0.1445
C -2.1591 -0.6684 1.5886
H 0.5931 -1.7935 0.3929
H 1.8816 2.5288 -0.2428
H 0.6181 0.7463 0.8370
O 0.1967 -0.2614 -0.9380
C 0.7690 0.7440 -0.2359

Rotational constants (GHz): 7.101, 0.616, 0.592

C#CCO/C=C/C1CCC1, C9H12O:

22
C#CCO/C=C/C1CCC1
C -0.5106 -0.8673 -0.8126
H -1.6718 0.3885 -2.3066
H -1.2812 -2.8990 -0.1504
O 2.8417 0.3307 0.4351
H 1.8799 0.3220 2.2595
H 3.4519 1.1298 2.1645
H -1.7241 -1.5219 0.8786
H -3.6087 -1.1820 -0.7301
H -0.0303 -1.3654 -1.6577
H -1.9896 0.7212 -0.5925
H 0.1396 0.3518 0.8969
C 0.5068 -0.1910 0.0343
C 1.8417 2.2670 1.4531
C -1.7312 -0.0539 -1.3147
C 1.3080 3.3365 1.3038
C 1.8086 -0.2232 -0.2584
C 2.5075 0.9763 1.6489
H -2.6403 -1.9140 -2.0213
H 2.1833 -0.7332 -1.1350
H 0.8381 4.2781 1.1633
C -1.5191 -1.8374 -0.1450
C -2.6001 -1.3135 -1.1138

Rotational constants (GHz): 2.573, 0.637, 0.559

C#CCO/C=C/CCO, C7H10O2:

19
C#CCO/C=C/CCO
C 1.9500 -0.1965 -0.2682
H -3.2695 1.2131 -1.4817
H -1.6206 -2.0593 0.6496
C -2.5026 -0.2284 0.0906
H 0.4594 1.8278 -0.3510
H 2.4607 -1.0521 -0.7165
H 2.5498 0.1419 0.5781
H 2.8761 1.2079 -1.6216
H 0.7996 0.1501 2.1645
C 0.1575 -0.3218 1.4336
H 1.3241 0.5766 -2.1808
O -1.0617 -0.5794 1.9788
O 1.2836 2.0937 -0.7695
H -0.0788 -1.0398 -0.5351
C 0.5808 -0.5892 0.1959
C 1.8760 0.9234 -1.3002
C -2.9082 0.5367 -0.7468
H -2.8512 -1.4461 1.7624
C -2.0250 -1.1584 1.1178

Rotational constants (GHz): 2.364, 0.987, 0.791